Calculated enthalpies of isomers (gas phase, 298.15 K)

C12H14O2 (±0.01 eV):

| isomer | relative enthalpy (eV) |
| --- | --- |
| COc1ccc(/C=C(\C)C(C)=O)cc1 | 0.000 |
| COc1ccc(/C=C(/C)C(C)=O)cc1 | 0.120 |

C9H11N3O2 (±0.03 eV):

| isomer | relative enthalpy (eV) |
| --- | --- |
| CC(=O)Nc1ccnc(NC(C)=O)c1 | 0.000 |
| CC(=O)Nc1cccnc1NC(C)=O | 0.081 |
| CC(=O)Nc1cc(C(C)=O)nc(C)n1 | 0.329 |
| C[C@@H](CC(N)=O)c1cnnc(C=O)c1 | 1.867 |
| CO[C@@H](N)c1ccc2cnoc2c1N | 2.627 |
| O=C(Nc1[nH]ccc1/C=N/O)C1CC1 | 2.980 |
| C#CCOC(=O)c1nc(N(C)C)c[nH]1 | 3.319 |
| C#COc1ccc(N(C)N)c(NO)c1 | 6.570 |

C9H10F3NOS (±0.03 eV):

| isomer | relative enthalpy (eV) |
| --- | --- |
| N[C@@](O)(CS)c1ccc(C(F)(F)F)cc1 | 0.000 |
| Nc1ccc(CSCOC(F)(F)F)cc1 | 0.302 |
| OCNCc1cc(S)cc(C(F)(F)F)c1 | 0.599 |
| CO/C(Cc1cccs1)=N/CC(F)(F)F | 1.003 |
| CN(/C=C/c1cccs1)COC(F)(F)F | 1.204 |

C9H11N (±0.02 eV):

| isomer | relative enthalpy (eV) |
| --- | --- |
| C=Cc1cccnc1CC | 0.000 |
| C=CCCc1ccncc1 | 0.190 |
| Cc1ccnc(C2CC2)c1 | 0.230 |
| C=CC[C@@H]1CCC=C1C#N | 0.648 |
| C=C/C(=C/CC#N)C1CC1 | 1.645 |
| C#CC[C@@H](C#N)CC1CC1 | 2.261 |
| N#CCC=C=CCC1CC1 | 2.275 |
| C#C[C@@H](C#N)CC1CCC1 | 2.352 |

C7H13NO2 (±0.02 eV):

| isomer | relative enthalpy (eV) |
| --- | --- |
| NC(=O)CCCCCC=O | 0.000 |
| CCNC(=O)OCC1CC1 | 0.733 |
| COCC(=N)CCC(C)=O | 1.226 |
| COC/C=C/C(=O)CCN | 1.714 |
| COCC(=O)/C=C/CCN | 1.837 |

C6H8F3NO2 (±0.01 eV):

| isomer | relative enthalpy (eV) |
| --- | --- |
| NC[C@@H]1C[C@@H](C(F)(F)F)C(=O)O1 | 0.000 |
| NC[C@@H]1C[C@H](C(F)(F)F)C(=O)O1 | 0.025 |